# Reaction thermochemistry, computed (gas phase, 298.15 K, from a machine-learned potential, ±3 kJ/mol)

reaction	reaction enthalpy (kJ/mol)	ΔG (kJ/mol)
CC(C)C1COC(CSC2CCCCCC2)C1 + OO → CC(C)C1COC(CS(=O)C2CCCCCC2)C1 + O	-210	-205
CC(C)C1COC(CSC2CCCCCC2)C1 + C → CC + CCC1COC(CSC2CCCCCC2)C1	21	18
CC(C)C1COC(CSC2CCCCCC2)C1 + C → CC1COC(CSC2CCCCCC2)C1 + CCC	17	8
CC(C)C1COC(CSC2CCCCCC2)C1 + ClCl → CC(C)C1CC(CSC2CCCCCC2)OC1Cl + Cl	-148	-142
CC(C)C1COC(CSC2CCCCCC2)C1 + ClCl → CC(C)C1COC(CSC2CCCCC(Cl)C2)C1 + Cl	-136	-130
CC(C)C1CSCC1F + C → CC + CCC1CSCC1F	17	12
CC(C)C1CSCC1F + C → CC1CSCC1F + CCC	16	9
CC(C)C1CSCC1F + ClCl → CC(C)C1C(F)CSC1Cl + Cl	-114	-110
CC(C)C1CSCC1F + OO → CC(C)C1CS(=O)CC1F + O	-216	-210
CC(C)C1CSCC1F + ClCl → CC(C)C1CSCC1(F)Cl + Cl	-126	-121
CC(C)C1CSCO1 + ClCl → CC(CCl)C1CSCO1 + Cl	-120	-118
CC(C)C1CSCO1 + ClCl → CC(C)C1(Cl)CSCO1 + Cl	-142	-137
CC(C)C1CSCO1 + OO → CC(C)C1CS(=O)CO1 + O	-214	-209
CC(C)C1CSCO1 + C → CC1CSCO1 + CCC	18	10
CC(C)C1CSCO1 + C → CC + CCC1CSCO1	18	13
CC(C)C1NCC1Br + C → CC1NCC1Br + CCC	22	14
CC(C)C1NCC1Br + ClCl → CC(CCl)C1NCC1Br + Cl	-118	-116
CC(C)C1NCC1Br + N → CC(C)C1NCC1N + Br	16	19
CC(C)C1NCC1Br → CC(C)C1=CCN1 + Br	83	36
CC(C)C1NCC1Br + ClCl → CC(C)(Cl)C1NCC1Br + Cl	-138	-133
CC(C)C1NCC1Br → CC(C)C1C=CN1 + Br	86	42
CC(C)C1NCC1Br + Cl → CC(C)C1NCC1Cl + Br	7	7